**Conformers (computed, gas phase, atoms numbered as in the SMILES, hydrogens last, from a machine-learned potential, ±0.1 kcal/mol)**

CO/C(C)=N\CSC:

| conformer | shape | relative energy (kcal/mol) |
| --- | --- | --- |
| 1 | C1-O2-C3-C4 -5°; C3-N5-C6-S7 -85°; N5-C6-S7-C8 -66° | 0.00 |
| 2 | C1-O2-C3-C4 0°; C3-N5-C6-S7 86°; N5-C6-S7-C8 67° | 0.01 |
| 3 | C1-O2-C3-C4 1°; C3-N5-C6-S7 -105°; N5-C6-S7-C8 67° | 0.62 |
| 4 | C1-O2-C3-C4 5°; C3-N5-C6-S7 158°; N5-C6-S7-C8 62° | 0.72 |

19
CO/C(C)=N\CSC conformer 1, 0.00 kcal/mol
C -1.2502 2.2301 1.0294
O -1.0202 0.8557 0.7512
C -0.5532 0.4954 -0.4727
C -0.4094 1.5470 -1.5261
N -0.2542 -0.7126 -0.7237
C -0.4001 -1.6735 0.3523
S 1.0546 -1.7455 1.4244
C 2.2325 -2.4066 0.2320
H -0.3258 2.8028 0.9760
H -1.9886 2.6587 0.3539
H -1.6323 2.2633 2.0439
H 0.2934 2.3207 -1.2192
H -1.3639 2.0280 -1.7358
H -0.0443 1.0688 -2.4273
H -0.5416 -2.6583 -0.0880
H -1.2365 -1.4547 1.0160
H 1.9245 -3.3955 -0.1022
H 3.1921 -2.4842 0.7368
H 2.3231 -1.7395 -0.6208

19
CO/C(C)=N\CSC conformer 2, 0.01 kcal/mol
C 0.3301 2.1998 -1.6640
O 0.5482 0.9247 -1.0759
C -0.5182 0.1859 -0.6728
C -1.8935 0.7400 -0.8675
N -0.3529 -0.9534 -0.1379
C 1.0100 -1.4164 0.0366
S 1.7543 -0.8300 1.5768
C 0.7143 -1.7349 2.7367
H -0.2511 2.1230 -2.5815
H 1.3165 2.5858 -1.8970
H -0.1647 2.8777 -0.9704
H -2.0966 0.9405 -1.9188
H -2.0227 1.6725 -0.3190
H -2.6021 0.0074 -0.4992
H 1.6824 -1.0843 -0.7547
H 0.9990 -2.5041 0.0636
H 1.0495 -1.4760 3.7379
H -0.3273 -1.4505 2.6169
H 0.8249 -2.8077 2.5903

19
CO/C(C)=N\CSC conformer 3, 0.62 kcal/mol
C -1.4158 -1.6226 0.6715
O -0.7346 -0.3762 0.6420
C 0.6284 -0.3631 0.5715
C 1.3519 -1.6717 0.5088
N 1.2791 0.7259 0.5569
C 0.5474 1.9739 0.6056
S 0.5088 2.7954 -1.0037
C -0.4925 1.6155 -1.9202
H -1.2128 -2.2108 -0.2221
H -2.4721 -1.3781 0.7043
H -1.1548 -2.2004 1.5569
H 2.4142 -1.4616 0.4695
H 1.0656 -2.2399 -0.3757
H 1.1376 -2.2864 1.3821
H 1.0917 2.6659 1.2452
H -0.4722 1.8701 0.9757
H -0.5956 2.0098 -2.9285
H 0.0029 0.6478 -1.9684
H -1.4772 1.5065 -1.4713

19
CO/C(C)=N\CSC conformer 4, 0.72 kcal/mol
C -0.8194 2.6684 -1.0437
O -0.2069 1.6556 -0.2567
C -0.5171 0.3502 -0.4970
C -1.4077 0.0228 -1.6531
N -0.0476 -0.5686 0.2382
C 0.8078 -0.1744 1.3406
S 0.8762 -1.4457 2.6140
C 1.5965 -2.7674 1.6298
H -1.9034 2.6518 -0.9419
H -0.5478 2.5761 -2.0939
H -0.4399 3.6085 -0.6581
H -0.9748 0.3639 -2.5930
H -2.3857 0.4905 -1.5474
H -1.5294 -1.0535 -1.6841
H 0.4656 0.7324 1.8409
H 1.8190 0.0097 0.9709
H 1.6626 -3.6459 2.2664
H 0.9575 -2.9794 0.7767
H 2.5947 -2.4949 1.2915

F[C@@H]1CCC[C@@H](C2CC2)O1:

| conformer | shape | relative energy (kcal/mol) |
| --- | --- | --- |
| 1 | C5-C6-C7-C8 -157°; F1 on C2 axial; C7 on C6 equatorial | 0.00 |
| 2 | C5-C6-C7-C8 153°; F1 on C2 axial; C7 on C6 equatorial | 0.51 |
| 3 | C5-C6-C7-C8 -25°; F1 on C2 axial; C7 on C6 equatorial | 1.72 |
| 4 | C5-C6-C7-C8 -154° | 3.98 |
| 5 | C5-C6-C7-C8 85° | 4.27 |

F[C@@H]1CCC[C@H](C2CC2)O1:

| conformer | shape | relative energy (kcal/mol) |
| --- | --- | --- |
| 1 | C5-C6-C7-C8 156°; F1 on C2 equatorial; C7 on C6 equatorial | 0.00 |
| 2 | C5-C6-C7-C8 -156°; F1 on C2 equatorial; C7 on C6 equatorial | 0.04 |
| 3 | C5-C6-C7-C8 24°; F1 on C2 equatorial; C7 on C6 equatorial | 1.56 |
| 4 | C5-C6-C7-C8 159° | 1.57 |
| 5 | C5-C6-C7-C8 -30° | 3.27 |

C#C[C@@H]1CCN(CC)[C@@H](C(=O)n2cnc(Cc3ncccn3)n2)C1:

| conformer | shape | relative energy (kcal/mol) |
| --- | --- | --- |
| 1 | C5-N6-C7-C8 -72°; N6-C9-C10-O11 24°; C9-C10-N12-C13 -176°; N14-C15-C16-C17 174°; C15-C16-C17-N18 95°; C2 on C3 equatorial; C7 on N6 equatorial; C10 on C9 axial | 0.00 |
| 2 | C5-N6-C7-C8 -72°; N6-C9-C10-O11 23°; C9-C10-N12-C13 -179°; N14-C15-C16-C17 165°; C15-C16-C17-N18 99°; C2 on C3 equatorial; C7 on N6 equatorial; C10 on C9 axial | 0.04 |
| 3 | C5-N6-C7-C8 156°; N6-C9-C10-O11 97°; C9-C10-N12-C13 172°; N14-C15-C16-C17 -174°; C15-C16-C17-N18 -87°; C2 on C3 equatorial; C7 on N6 axial; C10 on C9 axial | 1.60 |
| 4 | C5-N6-C7-C8 155°; N6-C9-C10-O11 98°; C9-C10-N12-C13 172°; N14-C15-C16-C17 62°; C15-C16-C17-N18 -139°; C2 on C3 equatorial; C7 on N6 axial; C10 on C9 axial | 2.57 |
| 5 | C5-N6-C7-C8 157°; N6-C9-C10-O11 23°; C9-C10-N12-C13 -174°; N14-C15-C16-C17 163°; C15-C16-C17-N18 104°; C2 on C3 equatorial; C7 on N6 axial; C10 on C9 axial | 2.97 |

CS[C@@H](NO)C(=O)O:

| conformer | shape | relative energy (kcal/mol) |
| --- | --- | --- |
| 1 | C1-S2-C3-N4 74°; S2-C3-N4-O5 178°; C3-N4-O5-H14 124°; S2-C3-C6-O7 -82°; C3-C6-O8-H15 -178° | 0.00 |
| 2 | C1-S2-C3-N4 -62°; S2-C3-N4-O5 -178°; C3-N4-O5-H14 122°; S2-C3-C6-O7 -87°; C3-C6-O8-H15 -177° | 0.34 |
| 3 | C1-S2-C3-N4 -61°; S2-C3-N4-O5 -85°; C3-N4-O5-H14 116°; S2-C3-C6-O7 -148°; C3-C6-O8-H15 -9° | 0.48 |
| 4 | C1-S2-C3-N4 67°; S2-C3-N4-O5 179°; C3-N4-O5-H14 -67°; S2-C3-C6-O7 -109°; C3-C6-O8-H15 179°; hydrogen bond O5-H···O7 2.15 Å | 0.91 |
| 5 | C1-S2-C3-N4 -68°; S2-C3-N4-O5 -84°; C3-N4-O5-H14 108°; S2-C3-C6-O7 -126°; C3-C6-O8-H15 178° | 1.02 |

15
CS[C@@H](NO)C(=O)O conformer 1, 0.00 kcal/mol
C 1.5968 -1.7743 0.6849
S 1.1683 -0.8516 -0.8021
C -0.2268 0.0810 -0.1350
N 0.2735 1.1182 0.7451
O -0.8838 1.8462 1.2028
C -0.9817 0.6489 -1.3243
O -0.6611 1.6543 -1.8977
O -2.0299 -0.1126 -1.6699
H 2.4875 -2.3503 0.4473
H 0.7933 -2.4541 0.9583
H 1.8125 -1.0894 1.4993
H -0.8773 -0.5838 0.4290
H 0.7606 1.7894 0.1558
H -0.8078 1.7804 2.1570
H -2.4242 0.2977 -2.4503

15
CS[C@@H](NO)C(=O)O conformer 2, 0.34 kcal/mol
C 1.0127 -0.3544 1.9351
S 1.2062 -1.3196 0.4224
C -0.0361 -0.5691 -0.6542
N -1.3699 -0.7241 -0.1102
O -2.2588 -0.1352 -1.0832
C 0.3228 0.8837 -0.8903
O -0.0193 1.7819 -0.1652
O 1.0935 1.0518 -1.9737
H 1.1062 0.7104 1.7410
H 1.8235 -0.6753 2.5846
H 0.0670 -0.5701 2.4258
H 0.0322 -1.1215 -1.5883
H -1.4494 -0.0815 0.6738
H -2.8376 -0.8697 -1.2997
H 1.3071 1.9926 -2.0181

15
CS[C@@H](NO)C(=O)O conformer 3, 0.48 kcal/mol
C -0.9322 -1.5797 0.7616
S 0.1903 -1.4197 -0.6414
C 0.5174 0.3579 -0.5376
N -0.6812 1.1473 -0.7055
O -0.8863 1.3265 -2.1079
C 1.1959 0.7681 0.7723
O 0.9972 1.8339 1.2859
O 2.0604 -0.1152 1.2778
H -0.4163 -1.4013 1.7027
H -1.3099 -2.5983 0.7450
H -1.7537 -0.8787 0.6443
H 1.2344 0.5498 -1.3443
H -0.4853 2.0761 -0.3454
H -1.7137 0.8674 -2.2676
H 1.9831 -0.9342 0.7600

15
CS[C@@H](NO)C(=O)O conformer 4, 0.91 kcal/mol
C -2.3350 -0.9781 -0.0884
S -1.1630 -0.2922 1.0968
C 0.2447 -0.0892 -0.0180
N -0.0722 0.9235 -1.0018
O 1.0425 1.1106 -1.8699
C 1.4652 0.2626 0.8155
O 1.9779 1.3546 0.8124
O 1.9256 -0.7692 1.5276
H -3.2744 -1.0977 0.4452
H -1.9950 -1.9492 -0.4403
H -2.4675 -0.2969 -0.9222
H 0.4395 -1.0295 -0.5345
H -0.2225 1.8046 -0.5171
H 1.7348 1.5004 -1.3178
H 2.6994 -0.4543 2.0127

C=CC(C=C)S/C=C\C(F)F:

| conformer | shape | relative energy (kcal/mol) |
| --- | --- | --- |
| 1 | C1-C2-C3-C4 -125°; C2-C3-C4-C5 6°; C2-C3-S6-C7 -66°; C3-S6-C7-C8 -153°; C7-C8-C9-F10 -103° | 0.00 |
| 2 | C1-C2-C3-C4 116°; C2-C3-C4-C5 -1°; C2-C3-S6-C7 -68°; C3-S6-C7-C8 150°; C7-C8-C9-F10 -141° | 0.18 |
| 3 | C1-C2-C3-C4 -6°; C2-C3-C4-C5 122°; C2-C3-S6-C7 -169°; C3-S6-C7-C8 -177°; C7-C8-C9-F10 127° | 0.39 |
| 4 | C1-C2-C3-C4 -18°; C2-C3-C4-C5 116°; C2-C3-S6-C7 163°; C3-S6-C7-C8 -177°; C7-C8-C9-F10 121° | 1.23 |